**Isomers (calculated, gas phase, 298.15 K, from a machine-learned potential, ±0.01 eV)**

**C2H5ClN2O2**

isomer             relative enthalpy (eV)
O=C(NCl)NCO        0.000
O=[N+]([O-])CNCCl  2.285

**C12H13ClO2S**

isomer                                   relative enthalpy (eV)
C=C[C@@H](O/C=C\c1ccc(Cl)cc1)[S@](C)=O   0.000
C=C[C@@H](O/C=C\c1ccc(Cl)cc1)[S@@](C)=O  0.011
C=C[C@@H](O/C=C/c1ccc(Cl)cc1)[S@](C)=O   0.026
C=C[C@@H](O/C=C/c1ccc(Cl)cc1)[S@@](C)=O  0.075

**C6H7Br**

isomer                 relative enthalpy (eV)
CC#C[C@@H]1C[C@H]1Br   0.000
CC#C[C@@H]1C[C@@H]1Br  0.046

**C6H9NO3**

isomer                      relative enthalpy (eV)
O=C[C@@H]1NC(=O)[C@H]1CCO   0.000
O=C[C@@H]1NC(=O)[C@@H]1CCO  0.026

**C9H16O**

isomer                          relative enthalpy (eV)
C[C@@H]1CCC[C@]2(O)CC[C@H]12    0.000
C[C@@H]1CCC[C@@]2(O)CC[C@@H]12  0.052
C[C@@H]1CCC[C@]2(O)CC[C@@H]12   0.360
C[C@@H]1CCC[C@@]2(O)CC[C@H]12   0.500

**C15H20O**

isomer                                 relative enthalpy (eV)
CC(C)[C@@H]1CCC(=O)[C@H](c2ccccc2)C1   0.000
CC(C)[C@@H]1CCC(=O)[C@@H](c2ccccc2)C1  0.011

**C15H17N3O5S**

isomer                                                relative enthalpy (eV)
O=C(O)OC(=O)n1cnnc1C#C[C@@H]1CCCO[C@@H]2SCC[C@@H]2C1  0.000
O=C(O)OC(=O)n1cnnc1C#C[C@@H]1CCCO[C@H]2SCC[C@H]2C1    0.050
O=C(O)OC(=O)n1cnnc1C#C[C@@H]1CCCO[C@@H]2SCC[C@H]2C1   0.074
O=C(O)OC(=O)n1cnnc1C#C[C@@H]1CCCO[C@H]2SCC[C@@H]2C1   0.096

**C10H13NO**

isomer                      relative enthalpy (eV)
CC[C@@H]1N[C@H]1Oc1ccccc1   0.000
CC[C@@H]1N[C@@H]1Oc1ccccc1  0.045